# Isomers of C9H9FO2S (calculated, isolated molecules, 298.15 K, from a machine-learned potential, ±1 kJ/mol)

isomer,enthalpy above the lowest of these (kJ/mol)
COC(=O)[C@H]1Cc2sccc2[C@@H]1F,1
COC(=O)[C@H]1Cc2sccc2[C@H]1F,0